Reaction enthalpies from bond strengths (computed, isolated molecules, 298.15 K, bond dissociation enthalpies in kJ/mol, ±2 kJ/mol)

C#CCC(=O)OCC#N + hydrogen ([H][H]) -> hydrogen cyanide (C#N) + C#CCC(=O)OC
Broken: C-C in C#CCC(=O)OCC#N 477.2, H-H in hydrogen ([H][H]) 435.4
Formed: C-H in hydrogen cyanide (C#N) 528.3, C-H in C#CCC(=O)OC 417.0
ΔH = 912.6 - 945.3 = -32.7 kJ/mol

C#CCC(=O)OCCN + hydrogen ([H][H]) -> C#CCC(=O)OC + methylamine (CN)
Broken: C-C in C#CCC(=O)OCCN 348.5, H-H in hydrogen ([H][H]) 435.4
Formed: C-H in C#CCC(=O)OC 417.0, C-H in methylamine (CN) 387.8
ΔH = 783.9 - 804.8 = -20.9 kJ/mol

C#CCC(=O)OCOC + hydrogen ([H][H]) -> COCO + C#CCC=O
Broken: O-C in C#CCC(=O)OCOC 402.2, H-H in hydrogen ([H][H]) 435.4
Formed: O-H in COCO 439.5, C-H in C#CCC=O 377.6
ΔH = 837.6 - 817.1 = 20.5 kJ/mol

C#CCCC(=O)OC + ammonia (N) -> aminomethylacetylene (C#CCN) + methyl acetate (COC(C)=O)
Broken: C-C in C#CCCC(=O)OC 314.3, N-H in ammonia (N) 448.6
Formed: C-N in aminomethylacetylene (C#CCN) 308.8, C-H in methyl acetate (COC(C)=O) 412.1
ΔH = 762.9 - 720.9 = 42.0 kJ/mol